**Bond lengths and angles of C[Si](C)(C)[C@H]1COC[C@@H](NC(=O)C2(CS(C)(=O)=O)CC2)[C@H]1B(O)O, calculated (isolated molecules, atoms numbered as in the SMILES, hydrogens last)**

{"bond": "C1-Si2", "length_angstrom": 1.873}
{"bond": "Si2-C3", "length_angstrom": 1.870}
{"bond": "Si2-C4", "length_angstrom": 1.867}
{"bond": "Si2-C5", "length_angstrom": 1.887}
{"bond": "C5-C6", "length_angstrom": 1.522}
{"bond": "C6-O7", "length_angstrom": 1.423}
{"bond": "O7-C8", "length_angstrom": 1.411}
{"bond": "C8-C9", "length_angstrom": 1.525}
{"bond": "C9-N10", "length_angstrom": 1.458}
{"bond": "N10-C11", "length_angstrom": 1.354}
{"bond": "C11=O12", "length_angstrom": 1.222}
{"bond": "C11-C13", "length_angstrom": 1.508}
{"bond": "C13-C14", "length_angstrom": 1.507}
{"bond": "C14-S15", "length_angstrom": 1.796}
{"bond": "S15-C16", "length_angstrom": 1.763}
{"bond": "S15=O17", "length_angstrom": 1.445}
{"bond": "S15=O18", "length_angstrom": 1.433}
{"bond": "C13-C19", "length_angstrom": 1.513}
{"bond": "C19-C20", "length_angstrom": 1.488}
{"bond": "C9-C21", "length_angstrom": 1.543}
{"bond": "C21-B22", "length_angstrom": 1.583}
{"bond": "B22-O23", "length_angstrom": 1.371}
{"bond": "B22-O24", "length_angstrom": 1.366}
{"bond": "C21-C5", "length_angstrom": 1.548}
{"bond": "C20-C13", "length_angstrom": 1.522}

{"angle": "C1-Si2-C3", "value_degrees": 108.7}
{"angle": "C1-Si2-C4", "value_degrees": 109.3}
{"angle": "C1-Si2-C5", "value_degrees": 111.8}
{"angle": "C3-Si2-C4", "value_degrees": 110.3}
{"angle": "C3-Si2-C5", "value_degrees": 108.3}
{"angle": "C4-Si2-C5", "value_degrees": 108.3}
{"angle": "Si2-C5-C6", "value_degrees": 113.6}
{"angle": "Si2-C5-C21", "value_degrees": 114.7}
{"angle": "C6-C5-C21", "value_degrees": 110.4}
{"angle": "C5-C6-O7", "value_degrees": 111.6}
{"angle": "C6-O7-C8", "value_degrees": 111.4}
{"angle": "O7-C8-C9", "value_degrees": 111.3}
{"angle": "C8-C9-N10", "value_degrees": 108.7}
{"angle": "C8-C9-C21", "value_degrees": 112.4}